Tautomers (calculated, gas phase, 298.15 K, from a machine-learned potential, ±1.5 kJ/mol):

{"tautomer_a": "C=C1NC(SC)=NO1", "tautomer_b": "CSc1noc(C)n1", "delta_h_a_to_b_kj_per_mol": -108.1, "delta_g_a_to_b_kj_per_mol": -108.8}
{"tautomer_a": "C=C1N=C(SC)NO1", "tautomer_b": "CSc1noc(C)n1", "delta_h_a_to_b_kj_per_mol": -127.9, "delta_g_a_to_b_kj_per_mol": -129.8}